## Isomers (computed, isolated molecules, 298.15 K)

### C7H7ClN4OS2 (±1 kJ/mol)

isomer: enthalpy above the lowest of these (kJ/mol)
N#CN(O)[C@]1(Cl)C[C@@]2(CN)S[C@@]2(C#N)S1: 0
N#CN(O)[C@]1(Cl)C[C@]2(CN)S[C@]2(C#N)S1: 24

### C7H9NO (±1.7 kJ/mol)

C[C@H](O)c1ccncc1: 0
C=C(C)C(=O)CCC#N: 48
C=C(C)CC(=O)CC#N: 63
C=CCC(=O)CCC#N: 68
C=CCCC(=O)CC#N: 77
N#CCC(=O)C1CCC1: 92
CC#CCC(=N)C(C)=O: 162
CC#C[C@H](O)CCC#N: 166
C#CC[C@](O)(C#N)CC: 176
C#CCCC(=N)C(C)=O: 184
C#C[C@](O)(C#N)CCC: 206
C=C/C(CC#CC)=N/O: 336

### C7H16BNO2 (±0.9 kJ/mol)

CC(C)[C@H]1CCN[C@@H]1B(O)O: 0
CC(C)[C@H]1CCN[C@H]1B(O)O: 13

### C12H14O2 (±1 kJ/mol)

C=C(/C=C/Oc1ccccc1)COC: 0
C=C(/C=C\Oc1ccccc1)COC: 5

### C6H8O3 (±0.8 kJ/mol)

C/C(O)=C/C(=O)CC=O: 0
C/C(O)=C\C(=O)CC=O: 42

### C6H7N5S (±2 kJ/mol)

c1nnc(NCc2ccsn2)[nH]1: 0
C[C@H](c1ncn[nH]1)c1nncs1: 2
c1cn(CSc2cnc[nH]2)nn1: 51

### C10H11F3N4O2 (±1.2 kJ/mol)

NC(=O)c1cc(N)cc([C@H](N)/C=N/O)c1C(F)(F)F: 0
NC(=O)c1cc(N)cc([C@H](N)/C=N\O)c1C(F)(F)F: 2

### C8H15NOS (±2 kJ/mol)

C1N[C@H]2CCSCC[C@H]2CO1: 0
C1CC[C@H]2CSCO[C@@H]2NC1: 1
C1CCN[C@H]2SCO[C@H]2CC1: 17
CN(C)[C@]12CCC[C@H]1OCS2: 17
C1COCS[C@H]2NCC[C@H]2C1: 26